Computed forces (kJ/mol/Å, ±0.9) and positions (Å), distorted molecules. Atoms in the order of the SMILES, hydrogens last

## C=C[C@H](N/C=C\CC#N)[C@H]1CO1

Energy above the relaxed shape: 263.6 kJ/mol

24
forces, positions
C 96.8 -308.7 164.3 2.197 -1.983 1.669
C -28.7 -25.9 -481.1 1.647 -1.329 0.693
C -447.6 -210.7 386.7 1.105 0.059 0.691
N 266.7 -89.2 100.9 -0.308 0.100 0.111
C -169.3 759.4 -460.2 -1.255 -0.791 0.592
C -316.6 -104.4 46.0 -2.525 -0.569 0.303
C -67.6 -181.9 -73.1 -3.105 0.635 -0.450
C 459.7 154.4 -839.4 -2.507 0.679 -1.796
N -458.0 -107.3 853.1 -1.901 0.808 -2.936
C 390.8 113.8 -182.4 1.876 0.999 0.013
C -452.7 -259.9 129.9 1.811 1.278 -1.440
O -138.4 205.9 -54.8 1.304 2.148 -0.421
H 20.2 50.0 53.4 2.116 -1.639 2.676
H -79.1 202.6 -34.9 2.632 -3.057 1.615
H 8.2 76.7 210.6 1.642 -1.789 -0.393
H 4.9 -12.1 -182.2 1.056 0.343 1.839
H -40.3 -20.9 15.2 -0.517 1.040 -0.197
H 249.6 -609.2 382.3 -0.962 -1.540 1.067
H 75.1 63.3 -31.8 -3.282 -1.312 0.648
H 26.1 119.3 26.7 -2.901 1.513 0.103
H 132.4 -14.2 47.2 -4.228 0.576 -0.614
H 56.7 -10.2 37.5 2.840 1.173 0.445
H 280.4 115.0 -167.4 2.550 1.662 -1.990
H 130.8 94.2 53.7 0.972 0.716 -1.976

## CCC(=O)/C=C/[C@H](O)Oc1ccccc1

Energy above the relaxed shape: 625.8 kJ/mol

29
forces, positions
C -578.0 -685.7 165.3 -3.210 -2.887 3.186
C 1422.4 -36.2 -43.3 -2.568 -2.008 2.413
C -221.6 445.3 -152.7 -3.035 -1.118 1.524
O -350.2 65.0 -135.5 -4.234 -1.081 1.554
C 473.3 -402.3 282.5 -2.341 -0.034 0.744
C -206.6 -1.6 -242.6 -0.971 0.009 0.712
C 190.9 -312.2 727.5 -0.273 0.946 -0.398
O -287.6 186.4 -340.3 -1.032 1.591 -1.181
O 267.5 149.6 -140.7 0.682 0.099 -0.906
C -326.3 -627.1 1.9 1.916 0.830 -1.359
C -341.0 190.5 227.4 1.922 2.111 -1.624
C 439.2 464.6 -608.9 3.056 2.657 -1.952
C 275.4 132.9 147.4 4.039 1.825 -2.541
C -442.2 574.4 -5.6 4.064 0.416 -2.284
C 182.4 56.4 39.7 2.871 -0.066 -1.794
H -78.2 88.1 103.5 -3.976 -2.472 3.775
H 85.6 94.0 72.1 -3.882 -3.570 2.521
H 72.3 94.5 -31.8 -2.735 -3.671 3.796
H -215.9 -33.9 -130.0 -1.626 -1.534 3.065
H -209.6 84.2 143.4 -1.658 -2.598 1.710
H -248.4 254.1 -216.6 -2.942 0.524 0.194
H 2.0 80.2 -6.3 -0.401 -0.805 1.181
H 150.4 106.6 35.4 0.087 1.665 0.290
H -100.4 -29.0 -113.7 -1.452 0.912 -1.686
H -73.8 47.1 14.6 1.082 2.708 -1.392
H -21.8 -348.2 213.3 3.103 3.874 -2.458
H -153.8 -146.1 35.2 4.977 2.413 -2.894
H 395.3 -310.0 -109.5 4.921 -0.011 -2.447
H -101.3 -181.6 68.7 2.899 -1.093 -1.678